Reaction energies (calculated, isolated molecules, 298.15 K, ±0.6 kcal/mol)

reaction	type	ΔH (kcal/mol)
C=CC1(C)OCCO1 + O (water) → CC1(CCO)OCCO1	addition of water to the C=C bond	-11.2
C=CC1(C)OCCO1 + Br (hydrogen bromide) → CC(Br)C1(C)OCCO1	addition of hydrogen bromide to the C=C bond	-18.6